Geometry (computed, gas phase, Å, at the energy minimum):

23
C9H11NOS
C 0.2060 1.1682 -1.0130
C -0.2319 0.8296 1.3109
H 1.5605 -3.4456 -0.0249
S -0.4033 -4.3413 0.9358
H -0.6725 2.5848 2.4589
C -0.3137 3.0635 0.3967
H -0.4352 -1.3245 -2.0773
C -0.0353 -1.8249 -1.2075
H -0.4064 4.7770 1.4779
H -0.1096 5.0094 -0.1376
C -0.4262 2.1925 1.4805
C 0.6900 -3.9432 -0.4541
N -0.5669 4.4304 0.5470
C 0.0071 2.5312 -0.8535
H 0.5559 -1.7006 0.8120
H -0.3310 0.1714 2.1646
H 0.4924 0.7908 -1.9856
C 0.0747 0.2839 0.0618
H -1.1217 -5.2594 0.2830
C 0.2429 -1.1681 -0.0757
H 0.1171 3.1938 -1.7027
O 0.1101 -3.1550 -1.4606
H 0.9972 -4.8637 -0.9367

Structure: Nc1ccc(/C=C/OCS)cc1

23
C9H11NOS
C -1.2322 -2.5582 0.8695
O 1.1225 1.6931 -1.3979
H 1.7856 2.9171 0.1421
H -0.4737 3.6630 -2.8397
S 0.6175 4.2093 -2.2931
C -0.1859 -0.7445 -0.3486
C 0.1535 -0.0914 0.8444
C -0.8972 -1.9188 2.0633
H 0.0275 -0.2310 2.9819
C 1.2834 1.9824 -0.0726
C 1.5941 2.6850 -2.2763
N -1.8627 -3.8051 0.8783
H 0.0833 -0.3017 -1.2940
H -2.4116 -3.9826 1.7029
H -1.1670 -2.3720 3.0086
C -0.2191 -0.7108 2.0432
H 1.5985 2.2372 -3.2634
H -2.3865 -4.0061 0.0430
C -0.8642 -1.9534 -0.3336
H 2.6069 2.9935 -2.0114
H 1.0774 1.5510 1.9086
H -1.1105 -2.4398 -1.2692
C 0.8604 1.1838 0.9139

Structure: Nc1ccc(/C=C\OCS)cc1

32
C15H14FNO
C 3.5407 -1.3615 -1.4990
C -3.8091 -0.4145 1.0489
N 3.9285 -1.3035 -3.8956
C -4.2669 0.7560 0.4710
C 0.7659 0.1080 0.6218
H 0.1223 0.9662 0.4837
H -4.0038 2.8524 0.1593
C 2.7920 -0.9966 -0.3904
H 3.1500 -1.2669 0.5941
C -1.9756 0.8331 2.0112
C -3.6168 1.9643 0.6360
H -0.1032 1.7237 2.5674
F -5.3778 0.7151 -0.2837
C 1.9671 -0.2489 -2.9254
C -2.6578 -0.3665 1.8252
H 1.6432 0.0566 -3.9121
H -1.9301 2.9256 1.5376
C 0.7249 -0.5899 1.7632
H 0.3103 0.6773 -1.9453
H 4.4610 -1.9166 -1.3676
O 0.0036 -0.3128 2.8820
C 3.1360 -0.9965 -2.7845
H 3.4200 -1.3421 -4.7632
H -1.0213 1.0447 3.9189
C -0.7420 0.8917 2.8775
H 1.2940 -1.4982 1.9031
C 1.2206 0.1067 -1.8113
H -2.2750 -1.2697 2.2791
C -2.4610 1.9907 1.4097
H 4.5007 -2.1230 -3.7764
H -4.3458 -1.3371 0.8859
C 1.6056 -0.2680 -0.5214

Structure: Nc1ccc(/C=C/OCc2ccc(F)cc2)cc1